## Enthalpies of isomers (calculated, isolated molecules, 298.15 K)

### C8H7N3O (±0.01 eV)

| isomer | ΔH relative to the lowest isomer listed (eV) |
| --- | --- |
| [N-]=[N+]=N/C=C\Oc1ccccc1 | 0.000 |
| [N-]=[N+]=N/C=C/Oc1ccccc1 | 0.043 |

### C17H31N2PS (±0.013 eV)

| isomer | ΔH relative to the lowest isomer listed (eV) |
| --- | --- |
| C[P@@](CC#C[C@@H]1CCCCCS1)[C@H]1CNCCC[C@H](N)C1 | 0.000 |
| C[P@@](CC#C[C@@H]1CCCCCS1)[C@H]1CNCCC[C@@H](N)C1 | 0.093 |
| C[P@@](CC#C[C@@H]1CCCCCS1)[C@@H]1CNCCC[C@@H](N)C1 | 0.110 |
| C[P@@](CC#C[C@H]1CCCCCS1)[C@@H]1CNCCC[C@@H](N)C1 | 0.124 |

### C5H7NO6S (±0.01 eV)

| isomer | ΔH relative to the lowest isomer listed (eV) |
| --- | --- |
| CS(=O)(=O)CC(=O)/C=C(\O)[N+](=O)[O-] | 0.000 |
| CS(=O)(=O)CC(=O)/C=C(/O)[N+](=O)[O-] | 0.305 |

### C7H11N6O2P (±0.011 eV)

| isomer | ΔH relative to the lowest isomer listed (eV) |
| --- | --- |
| CP(C)O/N=C/c1nnc(N)c(C(N)=O)n1 | 0.000 |
| CP(C)O/N=C\c1nnc(N)c(C(N)=O)n1 | 0.095 |

### C9H5N9O (±0.04 eV)

| isomer | ΔH relative to the lowest isomer listed (eV) |
| --- | --- |
| O=C(Nc1cnc2ncnnc2n1)c1cnnnc1 | 0.000 |
| C(#Cn1nccc1Nc1nnon1)c1cncnn1 | 3.561 |

### C14H18O (±0.011 eV)

| isomer | ΔH relative to the lowest isomer listed (eV) |
| --- | --- |
| C=C[C@H]1CC[C@H](Oc2ccccc2)CC1 | 0.000 |
| C=C[C@H]1CC[C@@H](Oc2ccccc2)CC1 | 0.075 |

### C7H11NO4 (±0.01 eV)

| isomer | ΔH relative to the lowest isomer listed (eV) |
| --- | --- |
| O=C(O)C[C@@H]1CC[C@H]([N+](=O)[O-])C1 | 0.000 |
| O=C(O)C[C@@H]1CC[C@@H]([N+](=O)[O-])C1 | 0.011 |

### C9H10O2S (±0.01 eV)

| isomer | ΔH relative to the lowest isomer listed (eV) |
| --- | --- |
| CC(=O)O/C(C)=C\c1cccs1 | 0.000 |
| CC(=O)O/C(C)=C/c1cccs1 | 0.117 |